## Computed geometry (gas phase, Å, at the energy minimum)

21
C8H10FNO
N -1.4281 -0.5731 -0.5420
C 0.9567 -0.8497 -0.9821
H 0.7551 -1.4448 -1.8596
C 0.2006 0.4459 0.9130
F 3.8221 0.3809 0.8586
H -1.2820 2.5556 0.6829
H -0.5064 1.4922 2.6345
C 2.2813 -0.6216 -0.6140
C 1.5226 0.6838 1.2633
H -2.8405 -1.2264 -1.9001
H -1.5418 0.1569 2.1128
H -1.3472 -0.6579 -2.6679
O -1.8042 1.8356 1.0438
C -1.7587 -1.1931 -1.8049
H 1.7630 1.2740 2.1371
C -0.9147 0.9768 1.7633
C 2.5441 0.1451 0.4995
H -1.3901 -2.2180 -1.8331
H -2.0320 0.1914 -0.2827
H 3.0981 -1.0290 -1.1910
C -0.0979 -0.3247 -0.2315
SMILES: CNc1ccc(F)cc1CO